## Electron affinities of radicals, calculated (gas phase, 298.15 K, ±1.9 kJ/mol)

| radical | anion | electron affinity (kJ/mol) |
| --- | --- | --- |
| CC#C[C]1COC1=O | CC#C[C-]1COC1=O | 196 |